Conformers, computed (isolated molecules, atoms numbered as in the SMILES, hydrogens last, from a machine-learned potential, ±0.1 kcal/mol)

Fc1ccc(/C(=N\c2nnc(Cl)s2)Oc2cnoc2)cc1

| conformer | shape | ΔE (kcal/mol) |
| --- | --- | --- |
| 1 | C4-C5-C6-N7 39°; C6-N7-C8-N9 -108°; C5-C6-O14-C15 -177°; C6-O14-C15-C16 174° | 0.00 |
| 2 | C4-C5-C6-N7 -145°; C6-N7-C8-N9 53°; C5-C6-O14-C15 -175°; C6-O14-C15-C16 54° | 0.95 |
| 3 | C4-C5-C6-N7 -42°; C6-N7-C8-N9 88°; C5-C6-O14-C15 178°; C6-O14-C15-C16 54° | 1.30 |

Fc1ccc(CNc2ccccn2)c2c(OC(F)(F)F)cncc12

| conformer | shape | ΔE (kcal/mol) |
| --- | --- | --- |
| 1 | C4-C5-C6-N7 109°; C5-C6-N7-C8 -70°; C6-N7-C8-C9 166°; C14-C15-O16-C17 -107°; C15-O16-C17-F18 170° | 0.00 |
| 2 | C4-C5-C6-N7 106°; C5-C6-N7-C8 -70°; C6-N7-C8-C9 164°; C14-C15-O16-C17 -161°; C15-O16-C17-F18 170° | 1.25 |
| 3 | C4-C5-C6-N7 105°; C5-C6-N7-C8 -72°; C6-N7-C8-C9 166°; C14-C15-O16-C17 176°; C15-O16-C17-F18 64° | 1.41 |
| 4 | C4-C5-C6-N7 106°; C5-C6-N7-C8 -84°; C6-N7-C8-C9 -173°; C14-C15-O16-C17 128°; C15-O16-C17-F18 80° | 1.64 |

Fc1ccc(/N=C/C2CCCCC2)cc1

| conformer | shape | ΔE (kcal/mol) |
| --- | --- | --- |
| 1 | C4-C5-N6-C7 -137°; N6-C7-C8-C9 -122°; C7 on C8 equatorial | 0.00 |
| 2 | C4-C5-N6-C7 -136°; N6-C7-C8-C9 -119° | 5.89 |
| 3 | C4-C5-N6-C7 135°; N6-C7-C8-C9 5° | 5.99 |
| 4 | C4-C5-N6-C7 139°; N6-C7-C8-C9 -119° | 6.21 |

Fc1ccc(/N=C\C2CCCCC2)cc1

| conformer | shape | ΔE (kcal/mol) |
| --- | --- | --- |
| 1 | C4-C5-N6-C7 -113°; N6-C7-C8-C9 -119°; C7 on C8 equatorial | 0.00 |
| 2 | C4-C5-N6-C7 -93°; N6-C7-C8-C9 -119°; C7 on C8 equatorial | 0.02 |
| 3 | C4-C5-N6-C7 -82°; N6-C7-C8-C9 -134°; C7 on C8 axial | 2.19 |
| 4 | C4-C5-N6-C7 -92°; N6-C7-C8-C9 -118°; C7 on C8 axial | 2.29 |

Fc1ccc(NCc2cccnc2)cc1CCc1cnncn1

| conformer | shape | ΔE (kcal/mol) |
| --- | --- | --- |
| 1 | C4-C5-N6-C7 -24°; C5-N6-C7-C8 -55°; N6-C7-C8-C9 -29°; C14-C15-C16-C17 -101°; C15-C16-C17-C18 58° | 0.00 |
| 2 | C4-C5-N6-C7 -161°; C5-N6-C7-C8 158°; N6-C7-C8-C9 -107°; C14-C15-C16-C17 -91°; C15-C16-C17-C18 57° | 1.02 |
| 3 | C4-C5-N6-C7 152°; C5-N6-C7-C8 -53°; N6-C7-C8-C9 -45°; C14-C15-C16-C17 68°; C15-C16-C17-C18 56° | 1.07 |
| 4 | C4-C5-N6-C7 152°; C5-N6-C7-C8 86°; N6-C7-C8-C9 -166°; C14-C15-C16-C17 -111°; C15-C16-C17-C18 51° | 1.64 |
| 5 | C4-C5-N6-C7 -164°; C5-N6-C7-C8 -80°; N6-C7-C8-C9 -42°; C14-C15-C16-C17 -23°; C15-C16-C17-C18 -59° | 3.10 |

Fc1ccc(OC(F)(F)F)nn1

| conformer | shape | ΔE (kcal/mol) |
| --- | --- | --- |
| 1 | C4-C5-O6-C7 180°; C5-O6-C7-F8 -180° | 0.00 |
| 2 | C4-C5-O6-C7 0°; C5-O6-C7-F8 -61° | 1.78 |